Distorted molecules, calculated positions (nm) and forces (kJ/mol/nm, ±9). Atoms in the order of the SMILES, hydrogens last

# O/N=C(\COc1ccccc1)C(F)(F)F

Energy above the relaxed shape: 676.5 kJ/mol

atom,x (nm),y (nm),z (nm),Fx (kJ/mol/nm),Fy (kJ/mol/nm),Fz (kJ/mol/nm)
O1,0.2553,0.1619,-0.1298,-5854,-490,8202
N2,0.2714,0.0393,-0.0566,1846,1061,-4110
C3,0.2026,0.0230,0.0458,-575,3063,-1312
C4,0.1034,0.1136,0.1157,8084,5762,-12232
O5,0.0068,0.0516,0.1359,-11954,-6669,6910
C6,-0.0935,0.0273,0.0573,-1611,-1841,-6213
C7,-0.2092,-0.0462,0.0986,405,-964,1920
C8,-0.2982,-0.1105,0.0139,2733,3726,-4678
C9,-0.2799,-0.0727,-0.1365,-4947,-3790,3755
C10,-0.1739,-0.0021,-0.1727,-23,844,-5109
C11,-0.0706,0.0395,-0.0926,-5544,-2704,6333
C12,0.2179,-0.1052,0.0977,4791,-4885,4283
F13,0.2466,-0.0828,0.2365,-1365,-873,-1846
F14,0.1200,-0.1968,0.0841,1877,1419,78
F15,0.3576,-0.1640,0.0625,-4250,901,252
H16,0.3065,0.1685,-0.1979,5121,-696,-5782
H17,0.0882,0.1986,0.0247,284,-1370,2108
H18,0.1472,0.1616,0.1837,3029,3402,5959
H19,-0.2253,-0.0725,0.2069,551,712,-988
H20,-0.3832,-0.1576,0.0475,-1458,-1115,648
H21,-0.3690,-0.1116,-0.2079,2472,1098,1487
H22,-0.1849,0.0154,-0.2918,1217,72,2701
H23,0.0029,0.0912,-0.1230,5176,3336,-2365

# CCC(C)(C)C#N

Energy above the relaxed shape: 667.3 kJ/mol

atom,x (nm),y (nm),z (nm),Fx (kJ/mol/nm),Fy (kJ/mol/nm),Fz (kJ/mol/nm)
C1,-0.1254,0.1054,-0.1234,-5867,7028,10274
C2,-0.1098,0.0401,0.0140,1684,1751,-3650
C3,0.0263,0.0017,0.0176,6974,-3941,3630
C4,0.0782,-0.1016,-0.0760,-6128,-2196,-2822
C5,0.0717,-0.0849,0.1758,-12899,3303,-3548
C6,0.1398,0.0908,0.0193,4634,11712,-807
N7,0.2106,0.2090,0.0088,-5391,-9779,932
H8,-0.2330,0.1605,-0.1124,2125,-1256,-817
H9,-0.0641,0.1820,-0.1425,2606,2654,-247
H10,-0.1266,0.0497,-0.1919,-360,-8004,-9386
H11,-0.1215,0.1098,0.0851,-1108,2164,2596
H12,-0.1662,-0.0429,0.0212,-2154,-2504,513
H13,0.0791,-0.0713,-0.1829,-738,161,362
H14,0.1692,-0.1424,-0.0745,3572,-1146,1493
H15,-0.0009,-0.1941,-0.0651,1820,1796,-627
H16,-0.0072,-0.1658,0.1775,1026,551,-62
H17,0.0352,-0.0110,0.2400,152,910,1483
H18,0.1559,-0.1154,0.1842,10053,-3205,684